**Effects of one substituent (computed, isolated molecules, 298.15 K, from a machine-learned potential, ±0.6 kcal/mol)**

Bond dissociation enthalpy:

substituent	molecule	product	bond dissociation enthalpy (kcal/mol)
phenyl	CC(=O)CN(C)C(=O)Cc1ccccc1	[CH2]C(C)=O + C[N]C(=O)Cc1ccccc1	84.5
methyl	CCC(=O)N(C)CC(C)=O	CCC(=O)[N]C + [CH2]C(C)=O	84.4
acetamido	CC(=O)CN(C)C(=O)CNC(C)=O	[CH2]C(C)=O + C[N]C(=O)CNC(C)=O	85.9
methoxycarbonyl	COC(=O)CC(=O)N(C)CC(C)=O	C[N]C(=O)CC(=O)OC + [CH2]C(C)=O	85.6
cyano	CC(=O)CN(C)C(=O)CC#N	[CH2]C(C)=O + C[N]C(=O)CC#N	85.3
benzyl	CC(=O)CN(C)C(=O)CCc1ccccc1	[CH2]C(C)=O + C[N]C(=O)CCc1ccccc1	83.6
mercapto	CC(=O)CN(C)C(=O)CS	[CH2]C(C)=O + C[N]C(=O)CS	84.2
hydroxy	CC(=O)CN(C)C(=O)CO	[CH2]C(C)=O + C[N]C(=O)CO	85.9

Cleavage of the disulfide with hydrogen with [H][H]:

substituent	molecule	product	reaction enthalpy (kcal/mol)
formyl	O=CCSSCc1cccs1	O=CCS + SCc1cccs1	-2.5
trimethylsilyl	C[Si](C)(C)CSSCc1cccs1	C[Si](C)(C)CS + SCc1cccs1	-0.4
isopropyl	CC(C)CSSCc1cccs1	CC(C)CS + SCc1cccs1	-1.8
dimethylamino	CN(C)CSSCc1cccs1	CN(C)CS + SCc1cccs1	-2.6
4-methoxyphenyl	COc1ccc(CSSCc2cccs2)cc1	COc1ccc(CS)cc1 + SCc1cccs1	-0.1
4-nitrophenyl	O=[N+]([O-])c1ccc(CSSCc2cccs2)cc1	O=[N+]([O-])c1ccc(CS)cc1 + SCc1cccs1	-0.1
H	CSSCc1cccs1	CS + SCc1cccs1	-2.2
hydroxymethyl	OCCSSCc1cccs1	OCCS + SCc1cccs1	-2.5

Hydrogenation of the C=N bond with [H][H]:

substituent	molecule	product	reaction enthalpy (kcal/mol)
H	N=CCB(O)O	NCCB(O)O	-20.8
phenyl	N=C(CB(O)O)c1ccccc1	NC(CB(O)O)c1ccccc1	-17.8
trifluoromethoxy	N=C(CB(O)O)OC(F)(F)F	NC(CB(O)O)OC(F)(F)F	-24.4
hydroxy	N=C(O)CB(O)O	NC(O)CB(O)O	-13.7
formyl	N=C(C=O)CB(O)O	NC(C=O)CB(O)O	-24.6
methylthio	CSC(=N)CB(O)O	CSC(N)CB(O)O	-18.1